# Bonds broken and formed, calculated (gas phase, 298.15 K, bond dissociation enthalpies in kJ/mol, ±1.8 kJ/mol)

CC#CC(F)(F)F + CCl → C + FC(F)(F)C#CCCl; broken H-C in CC#CC(F)(F)F 387.8, C-Cl in CCl 349.7; formed H-C in C 438.0, C-Cl in FC(F)(F)C#CCCl 289.3; ΔH 737.5 - 727.3 = 10.2 kJ/mol

CC#CC1CO1 + Cl → CC#CC1(Cl)CO1 + [H][H]; broken C-H in CC#CC1CO1 406.5, Cl-H in Cl 431.1; formed C-Cl in CC#CC1(Cl)CO1 336.8, H-H in [H][H] 435.4; ΔH 837.6 - 772.2 = 65.4 kJ/mol

CC#CC=O + S → O=CS + C#CC; broken C-C in CC#CC=O 481.6, S-H in S 380.5; formed C-S in O=CS 309.2, C-H in C#CC 558.1; ΔH 862.1 - 867.3 = -5.2 kJ/mol

CC#CCCl + N → CN + C#CCCl; broken C-C in CC#CCCl 530.6, N-H in N 448.6; formed C-N in CN 352.4, C-H in C#CCCl 560.1; ΔH 979.2 - 912.5 = 66.7 kJ/mol